Isomers, calculated (isolated molecules, 298.15 K):

C14H20N2O3S (±0.013 eV):

| isomer | relative enthalpy (eV) |
| --- | --- |
| COc1csnc1C(=O)[C@@H]1CCO[C@@H]2NCC[C@H](C)[C@H]21 | 0.000 |
| COc1csnc1C(=O)[C@@H]1CCO[C@H]2NCC[C@@H](C)[C@@H]21 | 0.296 |
| COc1csnc1C(=O)[C@@H]1CCO[C@@H]2NCC[C@H](C)[C@@H]21 | 0.302 |
| COc1csnc1C(=O)[C@@H]1CCO[C@@H]2NCC[C@@H](C)[C@H]21 | 0.202 |

C13H16N8OS2 (±0.015 eV):

| isomer | relative enthalpy (eV) |
| --- | --- |
| CNc1nnnc(C)c1[C@@H](C#N)Cc1cc(N[C@@H](S)C(N)=O)sn1 | 0.000 |
| CNc1nnnc(C)c1[C@@H](C#N)Cc1cc(N[C@H](S)C(N)=O)sn1 | 0.105 |

C6H12FNO2S (±0.009 eV):

| isomer | relative enthalpy (eV) |
| --- | --- |
| CS(=O)(=O)[C@@H]1CC[C@@H](F)CN1 | 0.023 |
| CS(=O)(=O)[C@@H]1CC[C@H](F)CN1 | 0.000 |

C7H9F3O3 (±0.02 eV):

| isomer | relative enthalpy (eV) |
| --- | --- |
| COCCC(=O)/C=C(\O)C(F)(F)F | 1.054 |
| C=C[C@@H](CO)O/C=C\OC(F)(F)F | 2.134 |
| C=C(C)C[C@@H](OC(F)(F)F)C(=O)O | 0.199 |
| CCCC(=O)/C=C(\O)OC(F)(F)F | 0.162 |
| C=C(C)CC(=O)OCOC(F)(F)F | 0.465 |
| C=CCCOC(=O)COC(F)(F)F | 0.788 |
| C=CCC[C@@H](OC(F)(F)F)C(=O)O | 0.327 |
| CC(=O)CCC(=O)COC(F)(F)F | 0.270 |
| O=C(COC(F)(F)F)OCC1CC1 | 1.049 |
| O=C(/C=C(\O)C(F)(F)F)CCCO | 0.590 |
| C[C@@H](CC(F)(F)F)OC(=O)CC=O | 0.000 |
| COC/C(O)=C/C(=O)CC(F)(F)F | 0.793 |